**Computed enthalpies of homolysis (gas phase, 298.15 K, some bonds left out, ±0.02 eV)**

N#CCN1C=CCC1

bond	radicals formed	enthalpy of homolysis (eV)
C-C	[C]#N + [CH2]N1C=CCC1	4.753
C-N	[CH2]C#N + C1=C[N]CC1	2.474
C-H	N#C[CH]N1C=CCC1 + hydrogen atom ([H])	3.488
C-H	N#CCN1[C]=CCC1 + hydrogen atom ([H])	5.045
C-H	N#CCN1C=[C]CC1 + hydrogen atom ([H])	5.086
C-H	N#CCN1C=C[CH]C1 + hydrogen atom ([H])	3.565
C-H	N#CCN1[CH]CC=C1 + hydrogen atom ([H])	3.978

N#CN1C=CCC1

bond	radicals formed	enthalpy of homolysis (eV)
C-N	[C]#N + C1=C[N]CC1	4.062
C-H	N#CN1[C]=CCC1 + hydrogen atom ([H])	5.144
C-H	N#CN1C=[C]CC1 + hydrogen atom ([H])	5.117
C-H	N#CN1C=C[CH]C1 + hydrogen atom ([H])	3.552
C-H	N#CN1[CH]CC=C1 + hydrogen atom ([H])	4.003

NC(=O)N1C=CCC1

bond	radicals formed	enthalpy of homolysis (eV)
C-N	amino radical ([NH2]) + O=[C]N1C=CCC1	4.170
C-N	N[C]=O + C1=C[N]CC1	3.239
N-H	[NH]C(=O)N1C=CCC1 + hydrogen atom ([H])	4.603
C-H	NC(=O)N1[C]=CCC1 + hydrogen atom ([H])	5.037
C-H	NC(=O)N1C=[C]CC1 + hydrogen atom ([H])	5.114
C-H	NC(=O)N1C=C[CH]C1 + hydrogen atom ([H])	3.506
C-H	NC(=O)N1[CH]CC=C1 + hydrogen atom ([H])	3.900

O=C(O)CN1C=CCC1

bond	radicals formed	enthalpy of homolysis (eV)
C-O	O=[C]CN1C=CCC1 + hydroxyl radical ([OH])	4.680
C-C	O=[C]O + [CH2]N1C=CCC1	3.567
C-N	[CH2]C(=O)O + C1=C[N]CC1	2.625
C-H	O=C(O)[CH]N1C=CCC1 + hydrogen atom ([H])	3.380
C-H	O=C(O)CN1[C]=CCC1 + hydrogen atom ([H])	5.038
C-H	O=C(O)CN1C=[C]CC1 + hydrogen atom ([H])	5.091
C-H	O=C(O)CN1C=C[CH]C1 + hydrogen atom ([H])	3.549
C-H	O=C(O)CN1[CH]CC=C1 + hydrogen atom ([H])	3.963